**Calculated bonds broken and formed (isolated molecules, 298.15 K, bond dissociation enthalpies in kcal/mol, from a machine-learned potential, ±0.5 kcal/mol)**

CCc1cc(SC)on1 + ClCl → CCc1noc(SC)c1Cl + Cl; broken C-H in CCc1cc(SC)on1 121.3, Cl-Cl in ClCl 57.8; formed C-Cl in CCc1noc(SC)c1Cl 102.2, H-Cl in Cl 103.0; ΔH 179.1 - 205.2 = -26.1 kcal/mol

ON=CC(F)(F)F + [H][H] → O + N=CC(F)(F)F; broken O-N in ON=CC(F)(F)F 63.9, H-H in [H][H] 104.1; formed O-H in O 118.6, N-H in N=CC(F)(F)F 93.0; ΔH 168.0 - 211.6 = -43.6 kcal/mol